Conformers, computed (gas phase, atoms numbered as in the SMILES, hydrogens last, machine-learned potential, ±0.1 kcal/mol):

**CCO[C@]1(C(=O)S(N)(=O)=O)C[C@H](C)[C@H]2CC[C@]2(NO)[C@@H]1C=O**

| conformer | shape | ΔE (kcal/mol) |
| --- | --- | --- |
| 1 | C1-C2-O3-C4 107°; C2-O3-C4-C5 66°; O3-C4-C5-O6 -133°; C4-C5-S7-N8 146°; C5-S7-N8-H28 -66°; O3 on C4 equatorial; C5 on C4 axial; C13 on C12 equatorial; C15 on C14 equatorial; C16 on C17 equatorial; N18 on C17 axial; C21 on C20 axial; hydrogen bond N18-H···O6 2.20 Å | 0.00 |
| 2 | C1-C2-O3-C4 -167°; C2-O3-C4-C5 75°; O3-C4-C5-O6 -144°; C4-C5-S7-N8 31°; C5-S7-N8-H28 79°; O3 on C4 equatorial; C5 on C4 axial; C13 on C12 equatorial; C15 on C14 equatorial; C16 on C17 equatorial; N18 on C17 axial; C21 on C20 axial; hydrogen bond N18-H···O6 2.13 Å | 0.35 |
| 3 | C1-C2-O3-C4 -171°; C2-O3-C4-C5 52°; O3-C4-C5-O6 -131°; C4-C5-S7-N8 87°; C5-S7-N8-H28 -99°; hydrogen bond N8-H···O22 2.04 Å | 3.57 |
| 4 | C1-C2-O3-C4 166°; C2-O3-C4-C5 -75°; O3-C4-C5-O6 150°; C4-C5-S7-N8 -25°; C5-S7-N8-H28 48°; O3 on C4 equatorial; C5 on C4 axial; C13 on C12 equatorial; C15 on C14 equatorial; C16 on C17 equatorial; N18 on C17 axial; C21 on C20 axial; hydrogen bond N8-H···O3 2.17 Å; hydrogen bond N18-H···O6 1.93 Å | 4.26 |

**CCO[C@]1(C(=O)S(N)(=O)=O)C[C@H](C)[C@@H]2CC[C@]2(NO)[C@H]1C=O**

| conformer | shape | ΔE (kcal/mol) |
| --- | --- | --- |
| 1 | C1-C2-O3-C4 -163°; C2-O3-C4-C5 65°; O3-C4-C5-O6 -120°; C4-C5-S7-N8 141°; C5-S7-N8-H28 -70°; hydrogen bond O19-H···O22 1.82 Å | 0.00 |
| 2 | C1-C2-O3-C4 -172°; C2-O3-C4-C5 72°; O3-C4-C5-O6 -114°; C4-C5-S7-N8 -88°; C5-S7-N8-H28 120°; hydrogen bond O19-H···O9 1.92 Å | 3.77 |
| 3 | C1-C2-O3-C4 175°; C2-O3-C4-C5 148°; O3-C4-C5-O6 141°; C4-C5-S7-N8 -152°; C5-S7-N8-H28 127°; O3 on C4 equatorial; C5 on C4 axial; C13 on C12 equatorial; C15 on C14 axial; C16 on C17 axial; N18 on C17 axial; C21 on C20 equatorial; hydrogen bond N18-H···O6 2.04 Å | 4.89 |
| 4 | C1-C2-O3-C4 177°; C2-O3-C4-C5 -65°; O3-C4-C5-O6 -18°; C4-C5-S7-N8 -135°; C5-S7-N8-H28 -64°; hydrogen bond N8-H···O22 2.19 Å | 5.09 |
| 5 | C1-C2-O3-C4 -103°; C2-O3-C4-C5 163°; O3-C4-C5-O6 144°; C4-C5-S7-N8 -154°; C5-S7-N8-H28 -98°; O3 on C4 equatorial; C5 on C4 axial; C13 on C12 equatorial; C15 on C14 axial; C16 on C17 axial; N18 on C17 axial; C21 on C20 equatorial; hydrogen bond N18-H···O6 2.03 Å | 6.73 |

**CCO[C@]1(C(=O)S(N)(=O)=O)C[C@H](C)[C@@H]2CC[C@]2(NO)[C@@H]1C=O**

| conformer | shape | ΔE (kcal/mol) |
| --- | --- | --- |
| 1 | C1-C2-O3-C4 -149°; C2-O3-C4-C5 70°; O3-C4-C5-O6 -4°; C4-C5-S7-N8 -134°; C5-S7-N8-H28 60° | 0.00 |
| 2 | C1-C2-O3-C4 141°; C2-O3-C4-C5 60°; O3-C4-C5-O6 -1°; C4-C5-S7-N8 -133°; C5-S7-N8-H28 60° | 0.84 |
| 3 | C1-C2-O3-C4 -169°; C2-O3-C4-C5 66°; O3-C4-C5-O6 -165°; C4-C5-S7-N8 122°; C5-S7-N8-H28 -69°; hydrogen bond N8-H···O22 2.19 Å | 3.74 |
| 4 | C1-C2-O3-C4 -178°; C2-O3-C4-C5 67°; O3-C4-C5-O6 60°; C4-C5-S7-N8 -178°; C5-S7-N8-H28 -62°; hydrogen bond N18-H···O22 2.12 Å | 4.40 |
| 5 | C1-C2-O3-C4 -144°; C2-O3-C4-C5 69°; O3-C4-C5-O6 -18°; C4-C5-S7-N8 151°; C5-S7-N8-H28 97° | 5.64 |

**CCO[C@]1(C(=O)c2cnn[nH]2)NC[C@@H](O[C@H](CCl)P(C)C)S1**

| conformer | shape | ΔE (kcal/mol) |
| --- | --- | --- |
| 1 | C1-C2-O3-C4 179°; C2-O3-C4-C5 169°; O3-C4-C5-O6 -142°; C4-C5-C7-C8 165°; C13-C14-O15-C16 176°; hydrogen bond N11-H···O3 2.11 Å; hydrogen bond N12-H···O6 2.07 Å | 0.00 |
| 2 | C1-C2-O3-C4 178°; C2-O3-C4-C5 171°; O3-C4-C5-O6 -139°; C4-C5-C7-C8 -4°; C13-C14-O15-C16 -82°; hydrogen bond N12-H···O6 2.07 Å | 1.06 |
| 3 | C1-C2-O3-C4 110°; C2-O3-C4-C5 68°; O3-C4-C5-O6 -143°; C4-C5-C7-C8 174°; C13-C14-O15-C16 173°; hydrogen bond N11-H···O3 2.15 Å; hydrogen bond N12-H···O6 2.14 Å | 1.28 |
| 4 | C1-C2-O3-C4 -68°; C2-O3-C4-C5 83°; O3-C4-C5-O6 -138°; C4-C5-C7-C8 -7°; C13-C14-O15-C16 -179°; hydrogen bond N12-H···O6 2.13 Å | 2.13 |
| 5 | C1-C2-O3-C4 -174°; C2-O3-C4-C5 65°; O3-C4-C5-O6 -140°; C4-C5-C7-C8 -2°; C13-C14-O15-C16 -151°; hydrogen bond N12-H···O6 2.15 Å | 2.61 |

**CCO[C@]1(C(C)(C)C)[C@H](F)C[C@H](O)CO[C@H]1NC**

| conformer | shape | ΔE (kcal/mol) |
| --- | --- | --- |
| 1 | C1-C2-O3-C4 -179°; C2-O3-C4-C5 -151°; O3-C4-C5-C6 -77°; C11-C12-O13-H37 -58°; O15-C16-N17-C18 -64° | 0.00 |
| 2 | C1-C2-O3-C4 -179°; C2-O3-C4-C5 -154°; O3-C4-C5-C6 44°; C11-C12-O13-H37 170°; O15-C16-N17-C18 -66° | 2.15 |
| 3 | C1-C2-O3-C4 -177°; C2-O3-C4-C5 -157°; O3-C4-C5-C6 51°; C11-C12-O13-H37 169°; O15-C16-N17-C18 -66° | 2.32 |
| 4 | C1-C2-O3-C4 -174°; C2-O3-C4-C5 78°; O3-C4-C5-C6 146°; C11-C12-O13-H37 -58°; O15-C16-N17-C18 -147° | 2.57 |

**CCO[C@]1(C(C)(C)C)[C@@H](F)C[C@H](O)CO[C@H]1NC**

| conformer | shape | ΔE (kcal/mol) |
| --- | --- | --- |
| 1 | C1-C2-O3-C4 170°; C2-O3-C4-C5 57°; O3-C4-C5-C6 -81°; C11-C12-O13-H37 74°; O15-C16-N17-C18 -68° | 0.00 |
| 2 | C1-C2-O3-C4 168°; C2-O3-C4-C5 57°; O3-C4-C5-C6 40°; C11-C12-O13-H37 165°; O15-C16-N17-C18 -69° | 0.07 |
| 3 | C1-C2-O3-C4 -179°; C2-O3-C4-C5 -97°; O3-C4-C5-C6 -67°; C11-C12-O13-H37 163°; O15-C16-N17-C18 -70° | 0.60 |
| 4 | C1-C2-O3-C4 -180°; C2-O3-C4-C5 -97°; O3-C4-C5-C6 50°; C11-C12-O13-H37 -60°; O15-C16-N17-C18 -69° | 0.78 |
| 5 | C1-C2-O3-C4 -175°; C2-O3-C4-C5 -65°; O3-C4-C5-C6 -36°; C11-C12-O13-H37 -60°; O15-C16-N17-C18 -63°; hydrogen bond O13-H···O3 1.92 Å | 1.59 |